Reaction thermochemistry (calculated, isolated molecules, 298.15 K, ±0.019 eV):

reaction	type	ΔH (eV)	Gibbs energy of reaction (eV)	log10 K
NCOC=O + O = NCO + O=CO	hydrolysis of the C(=O)-O bond	0.171	0.127	-2.1